Electron affinities of radicals, computed (isolated molecules, 298.15 K, ±0.02 eV):

{"radical": "CNC1(S(=O)(=O)[C]2CCCc3nccnc32)CCCCN1", "anion": "CNC1(S(=O)(=O)[C-]2CCCc3nccnc32)CCCCN1", "electron_affinity_ev": 2.604}
{"radical": "CS(=O)C([O])=CC(=O)COc1ccccc1", "anion": "CS(=O)C([O-])=CC(=O)COc1ccccc1", "electron_affinity_ev": 3.721}
{"radical": "COCC([NH])CO", "anion": "COCC([NH-])CO", "electron_affinity_ev": 1.482}
{"radical": "COCC(N)C[O]", "anion": "COCC(N)C[O-]", "electron_affinity_ev": 2.129}
{"radical": "COC(=O)[CH]C(=O)SCS(C)=O", "anion": "COC(=O)[CH-]C(=O)SCS(C)=O", "electron_affinity_ev": 3.536}
{"radical": "COC(=O)CC(=O)S[CH]S(C)=O", "anion": "COC(=O)CC(=O)S[CH-]S(C)=O", "electron_affinity_ev": 2.375}
{"radical": "[CH2]S(=O)CSC(=O)CC(=O)OC", "anion": "[CH2-]S(=O)CSC(=O)CC(=O)OC", "electron_affinity_ev": 2.107}
{"radical": "[CH2]C(=O)Nc1ccc2cccc(N(C)C)c2c1", "anion": "[CH2-]C(=O)Nc1ccc2cccc(N(C)C)c2c1", "electron_affinity_ev": 2.010}
{"radical": "CC(=O)[N]c1ccc2cccc(N(C)C)c2c1", "anion": "CC(=O)[N-]c1ccc2cccc(N(C)C)c2c1", "electron_affinity_ev": 2.652}
{"radical": "[CH2]C(=O)Nc1cc(N(C)C)no1", "anion": "[CH2-]C(=O)Nc1cc(N(C)C)no1", "electron_affinity_ev": 2.212}
{"radical": "CC(=O)[N]c1cc(N(C)C)no1", "anion": "CC(=O)[N-]c1cc(N(C)C)no1", "electron_affinity_ev": 2.999}